Electron affinities of radicals (calculated, isolated molecules, 298.15 K, from a machine-learned potential, ±0.02 eV)

radical: anion | electron affinity (eV)
CCCOC(=O)[C](O)C(C)C: CCCOC(=O)[C-](O)C(C)C | 1.207
C#CCNC(=O)[C](C)C=C: C#CCNC(=O)[C-](C)C=C | 1.659
COC(=O)[CH]Oc1cccc(C=O)c1: COC(=O)[CH-]Oc1cccc(C=O)c1 | 2.021
CS(=O)(=O)[CH]C(=C=O)c1ccc(N)cc1: CS(=O)(=O)[CH-]C(=C=O)c1ccc(N)cc1 | 2.075
CS(=O)(=O)CC(=C=O)c1ccc([NH])cc1: CS(=O)(=O)CC(=C=O)c1ccc([NH-])cc1 | 2.198
[CH2]S(=O)(=O)c1ncccc1C=C: C=Cc1cccnc1S([CH2-])(=O)=O | 2.393
CCCOC(=O)C([O])C(C)C: CCCOC(=O)C([O-])C(C)C | 2.404
CS[CH]C(=O)OC(=O)Cc1ccncc1: CS[CH-]C(=O)OC(=O)Cc1ccncc1 | 2.438
C#CC[N]C(=O)C(C)C=C: C#CC[N-]C(=O)C(C)C=C | 3.060
CSCC(=O)OC(=O)[CH]c1ccncc1: CSCC(=O)OC(=O)[CH-]c1ccncc1 | 3.088
[C]#CCNC(=O)C(C)C=C: [C-]#CCNC(=O)C(C)C=C | 3.347
CSc1ccc2c(c1)[N]C(C(F)(F)F)=N2: CSc1ccc2nc(C(F)(F)F)[n-]c2c1 | 3.599